Computed forces (±0.009 eV/Å), one bond to hydrogen stretched or pressed. Atoms in the order of the SMILES, hydrogens last

| molecule | bond | relaxed length (Å) | length (Å) | force on H, away from its neighbour (eV/Å) | energy above the relaxed shape (eV) |
| --- | --- | --- | --- | --- | --- |
| C=C[C@H](S/C=C\C1CCC1)c1ccccc1 | C8–H25 | 1.09 | 1.00 | 3.71 | 0.15 |